# Calculated bond strengths (gas phase, 298.15 K, from a machine-learned potential, ±0.5 kcal/mol)

## CC(=O)OC1CCCC(C(C)C)N1

{"bond": "C-C", "radicals_formed": "CC(=O)OC1CCC[CH]N1 + C[CH]C", "bond_dissociation_enthalpy_kcal_per_mol": 81.3}
{"bond": "C-C", "radicals_formed": "C[CH]C1CCCC(OC(C)=O)N1 + [CH3]", "bond_dissociation_enthalpy_kcal_per_mol": 89.2}
{"bond": "C-O", "radicals_formed": "CC([O])=O + CC(C)C1CCC[CH]N1", "bond_dissociation_enthalpy_kcal_per_mol": 89.6}
{"bond": "C-H", "radicals_formed": "CC(=O)OC1CCC[C](C(C)C)N1 + [H]", "bond_dissociation_enthalpy_kcal_per_mol": 91.6}
{"bond": "C-C", "radicals_formed": "[CH3] + CC(C)C1CCCC(O[C]=O)N1", "bond_dissociation_enthalpy_kcal_per_mol": 92.2}
{"bond": "C-H", "radicals_formed": "CC(=O)O[C]1CCCC(C(C)C)N1 + [H]", "bond_dissociation_enthalpy_kcal_per_mol": 96.1}
{"bond": "C-H", "radicals_formed": "C[C](C)C1CCCC(OC(C)=O)N1 + [H]", "bond_dissociation_enthalpy_kcal_per_mol": 96.4}
{"bond": "N-H", "radicals_formed": "CC(=O)OC1CCCC(C(C)C)[N]1 + [H]", "bond_dissociation_enthalpy_kcal_per_mol": 97.8}
{"bond": "C-H", "radicals_formed": "[CH2]C(=O)OC1CCCC(C(C)C)N1 + [H]", "bond_dissociation_enthalpy_kcal_per_mol": 98.4}
{"bond": "C-H", "radicals_formed": "CC(=O)OC1C[CH]CC(C(C)C)N1 + [H]", "bond_dissociation_enthalpy_kcal_per_mol": 99.3}
{"bond": "C-H", "radicals_formed": "CC(=O)OC1CC[CH]C(C(C)C)N1 + [H]", "bond_dissociation_enthalpy_kcal_per_mol": 99.9}
{"bond": "C-H", "radicals_formed": "CC(=O)OC1[CH]CCC(C(C)C)N1 + [H]", "bond_dissociation_enthalpy_kcal_per_mol": 101.0}
{"bond": "C-H", "radicals_formed": "[CH2]C(C)C1CCCC(OC(C)=O)N1 + [H]", "bond_dissociation_enthalpy_kcal_per_mol": 101.5}
{"bond": "C-O", "radicals_formed": "C[C]=O + CC(C)C1CCCC([O])N1", "bond_dissociation_enthalpy_kcal_per_mol": 102.0}

## CC(=O)OC1CCCC(C)N1

{"bond": "C-C", "radicals_formed": "CC(=O)OC1CCC[CH]N1 + [CH3]", "bond_dissociation_enthalpy_kcal_per_mol": 84.5}
{"bond": "C-O", "radicals_formed": "CC([O])=O + CC1CCC[CH]N1", "bond_dissociation_enthalpy_kcal_per_mol": 89.4}
{"bond": "C-C", "radicals_formed": "[CH3] + CC1CCCC(O[C]=O)N1", "bond_dissociation_enthalpy_kcal_per_mol": 92.2}
{"bond": "C-H", "radicals_formed": "C[C]1CCCC(OC(C)=O)N1 + [H]", "bond_dissociation_enthalpy_kcal_per_mol": 93.9}
{"bond": "C-H", "radicals_formed": "CC(=O)O[C]1CCCC(C)N1 + [H]", "bond_dissociation_enthalpy_kcal_per_mol": 96.3}
{"bond": "N-H", "radicals_formed": "CC(=O)OC1CCCC(C)[N]1 + [H]", "bond_dissociation_enthalpy_kcal_per_mol": 98.9}
{"bond": "C-H", "radicals_formed": "[CH2]C(=O)OC1CCCC(C)N1 + [H]", "bond_dissociation_enthalpy_kcal_per_mol": 101.2}
{"bond": "C-H", "radicals_formed": "CC(=O)OC1C[CH]CC(C)N1 + [H]", "bond_dissociation_enthalpy_kcal_per_mol": 101.9}
{"bond": "C-H", "radicals_formed": "CC(=O)OC1[CH]CCC(C)N1 + [H]", "bond_dissociation_enthalpy_kcal_per_mol": 101.9}
{"bond": "C-O", "radicals_formed": "C[C]=O + CC1CCCC([O])N1", "bond_dissociation_enthalpy_kcal_per_mol": 102.1}
{"bond": "C-H", "radicals_formed": "CC(=O)OC1CC[CH]C(C)N1 + [H]", "bond_dissociation_enthalpy_kcal_per_mol": 102.3}
{"bond": "C-H", "radicals_formed": "[CH2]C1CCCC(OC(C)=O)N1 + [H]", "bond_dissociation_enthalpy_kcal_per_mol": 103.8}